Dissociation curves of BrC1=NOCC1 and CNC(C)=O, Br···C, calculated (isolated molecules, molecules kept rigid in the shapes that they have in contact, zero with the same shapes far apart, machine-learned potential, ±0.4 kJ/mol)

distance (Å)  interaction energy (kJ/mol)
3.54          -20.4
3.74          -35.7
3.94          -39.2
4.14          -37.2
4.34          -33.1
4.64          -26.4
4.94          -20.5
5.44          -13.3
5.94          -8.9
6.94          -4.4
7.94          -2.4
9.94          -1.0